# Acidities of NC(=O)CC=Cc1cccc(C2CC2)c1 (computed, gas phase, 298.15 K, ±0.6 kcal/mol)

ion formed,atom,deprotonation enthalpy (kcal/mol)
NC(=O)[CH-]C=Cc1cccc(C2CC2)c1,C,349.8
[NH-]C(=O)CC=Cc1cccc(C2CC2)c1,N,351.9